Geometry, calculated (gas phase, Å, at the energy minimum)

35
C11H14N8OSi
O 3.2028 -1.0141 -1.3686
N 0.1354 2.6645 0.2777
H 3.1801 -1.5545 -2.1630
H 2.1065 2.4028 3.5709
C 0.4135 3.3203 2.5758
C -0.5830 -2.7599 -2.2338
N 3.0086 -0.1648 1.0163
N 1.1964 1.8623 0.3780
H -0.9136 -2.7856 -3.2740
C -0.2444 0.3428 -2.3550
H -0.4635 1.2730 -1.8289
N -1.5785 -1.1969 2.6188
C 1.8578 -0.7085 0.3532
H -2.6981 -1.4622 0.9443
H -1.0941 -3.5672 -1.7069
H 0.8352 0.2658 -2.4547
H 0.0627 3.9138 3.4064
C -0.6412 -1.1039 0.3878
C -1.6903 -1.2718 1.2864
N 2.9906 0.9308 1.5998
C 0.5695 -0.8834 1.0554
H -0.6800 0.4083 -3.3547
H -3.4189 -1.7586 -1.1898
C 1.5162 2.5085 2.6738
H -3.1507 -0.8231 -2.6509
H 0.4861 -2.9537 -2.2010
C 1.8387 1.7764 1.5306
N 1.9704 -1.2688 -0.7911
N -0.4039 -0.9266 3.1490
Si -1.0143 -1.1088 -1.4838
C -2.8728 -0.9075 -1.5985
H -3.2195 -0.0035 -1.0955
H -1.1209 3.9760 1.1940
C -0.2472 3.3580 1.3446
N 0.6642 -0.7801 2.3873
SMILES: C[Si](C)(C)c1cnnnc1C(/N=N\c1cccnn1)=N/O